Enthalpies of homolysis (calculated, gas phase, 298.15 K, some bonds left out, from a machine-learned potential, ±0.4 kcal/mol)

**OOCC=C[SiH3]**

| bond | radicals formed | enthalpy of homolysis (kcal/mol) |
| --- | --- | --- |
| C-H | OOC[C]=C[SiH3] + [H] | 106.0 |
| C-H | OOCC=[C][SiH3] + [H] | 103.4 |
| C-Si | [CH]=CCOO + [SiH3] | 97.3 |
| Si-H | OOCC=C[SiH2] + [H] | 91.0 |
| O-H | [O]OCC=C[SiH3] + [H] | 85.9 |
| C-O | [O]O + [CH2]C=C[SiH3] | 54.0 |
| O-O | [OH] + [O]CC=C[SiH3] | 43.7 |

**CC(=O)OC(C)CBr**

| bond | radicals formed | enthalpy of homolysis (kcal/mol) |
| --- | --- | --- |
| C-H | [CH2]C(CBr)OC(C)=O + [H] | 103.3 |
| C-O | C[C]=O + CC([O])CBr | 100.6 |
| C-H | CC(=O)OC(C)[CH]Br + [H] | 99.2 |
| C-H | [CH2]C(=O)OC(C)CBr + [H] | 98.6 |
| C-H | C[C](CBr)OC(C)=O + [H] | 95.0 |
| C-C | [CH3] + CC(CBr)O[C]=O | 94.5 |
| C-C | C[CH]OC(C)=O + [CH2]Br | 88.5 |
| C-C | CC(=O)O[CH]CBr + [CH3] | 86.6 |
| C-O | CC([O])=O + C[CH]CBr | 85.9 |
| C-Br | [CH2]C(C)OC(C)=O + [Br] | 71.3 |